# Calculated proton affinities (gas phase, 298.15 K, from a machine-learned potential, ±0.5 kcal/mol)

## CSN1CCN(S(C)(=O)=O)CC1

| ion formed | atom | proton affinity (kcal/mol) |
| --- | --- | --- |
| C[SH+]N1CCN(S(C)(=O)=O)CC1 | S | 198.6 |
| CSN1CCN(S(C)(=O)=[OH+])CC1 | O | 196.2 |

## CSN1CCN(S)CC1

| ion formed | atom | proton affinity (kcal/mol) |
| --- | --- | --- |
| CS[NH+]1CCN(S)CC1 | N | 217.6 |
| CSN1CC[NH+](S)CC1 | N | 213.9 |
| C[SH+]N1CCN(S)CC1 | S | 201.9 |
| CSN1CCN([SH2+])CC1 | S | 185.0 |